# Bond dissociation enthalpies, computed (gas phase, 298.15 K, some bonds left out, ±0.5 kcal/mol)

## CN(C)CBC=O

bond: radicals formed; bond dissociation enthalpy (kcal/mol)
C-H: [CH2]N(C)CBC=O + hydrogen atom, [H]; 93.2
C-B: [BH]CN(C)C + formyl radical, [CH]=O; 87.7
C-N: methyl radical, [CH3] + C[N]CBC=O; 77.5
C-N: C[N]C + [CH2]BC=O; 69.8
C-H: CN(C)[CH]BC=O + hydrogen atom, [H]; 64.4
C-H: CN(C)CB[C]=O + hydrogen atom, [H]; 57.6

## C=C=Cc1ccc(C(F)(F)F)cc1

C-F: C=C=Cc1ccc([C](F)F)cc1 + fluorine atom, [F]; 118.0
C-H: C=C=Cc1c[c]c(C(F)(F)F)cc1 + hydrogen atom, [H]; 114.0
C-H: C=C=Cc1[c]cc(C(F)(F)F)cc1 + hydrogen atom, [H]; 113.6
C-C: C=C=Cc1cc[c]cc1 + F[C](F)F; 111.0
C-C: [CH]=C=C + FC(F)(F)c1cc[c]cc1; 96.3
C-H: C=C=[C]c1ccc(C(F)(F)F)cc1 + hydrogen atom, [H]; 87.0
C-H: [CH]=C=Cc1ccc(C(F)(F)F)cc1 + hydrogen atom, [H]; 84.4

## Nc1ccc(NCNC(=O)C2CC3CCCCC3S2)cc1Cl

C-H: Nc1ccc(NCNC(=O)C2CC3CCCCC3S2)[c]c1Cl + hydrogen atom, [H]; 114.4
C-H: Nc1[c]cc(NCNC(=O)C2CC3CCCCC3S2)cc1Cl + hydrogen atom, [H]; 114.2
C-H: Nc1c[c]c(NCNC(=O)C2CC3CCCCC3S2)cc1Cl + hydrogen atom, [H]; 113.8
N-H: Nc1ccc(NC[N]C(=O)C2CC3CCCCC3S2)cc1Cl + hydrogen atom, [H]; 109.6
C-N: amino radical, [NH2] + O=C(NCNc1cc[c]c(Cl)c1)C1CC2CCCCC2S1; 107.8
C-N: Nc1cc[c]cc1Cl + [NH]CNC(=O)C1CC2CCCCC2S1; 107.3
C-N: [NH]CNc1ccc(N)c(Cl)c1 + O=[C]C1CC2CCCCC2S1; 106.4
C-H: Nc1ccc(NCNC(=O)C2CC3CCC[CH]C3S2)cc1Cl + hydrogen atom, [H]; 100.6
C-H: Nc1ccc(NCNC(=O)C2CC3CC[CH]CC3S2)cc1Cl + hydrogen atom, [H]; 100.5
C-H: Nc1ccc(NCNC(=O)C2CC3C[CH]CCC3S2)cc1Cl + hydrogen atom, [H]; 100.1
C-Cl: Nc1[c]cc(NCNC(=O)C2CC3CCCCC3S2)cc1 + chlorine atom, [Cl]; 99.8
C-H: Nc1ccc(NCNC(=O)C2CC3[CH]CCCC3S2)cc1Cl + hydrogen atom, [H]; 99.5
C-H: Nc1ccc(NCNC(=O)C2[CH]C3CCCCC3S2)cc1Cl + hydrogen atom, [H]; 98.9
C-N: [CH2]Nc1ccc(N)c(Cl)c1 + [NH]C(=O)C1CC2CCCCC2S1; 97.2
C-H: Nc1ccc(N[CH]NC(=O)C2CC3CCCCC3S2)cc1Cl + hydrogen atom, [H]; 97.1
C-H: Nc1ccc(NCNC(=O)C2C[C]3CCCCC3S2)cc1Cl + hydrogen atom, [H]; 96.7
C-H: Nc1ccc(NCNC(=O)C2CC3CCCC[C]3S2)cc1Cl + hydrogen atom, [H]; 93.4
N-H: Nc1ccc([N]CNC(=O)C2CC3CCCCC3S2)cc1Cl + hydrogen atom, [H]; 91.6
N-H: [NH]c1ccc(NCNC(=O)C2CC3CCCCC3S2)cc1Cl + hydrogen atom, [H]; 88.2
C-H: Nc1ccc(NCNC(=O)[C]2CC3CCCCC3S2)cc1Cl + hydrogen atom, [H]; 87.1
C-C: Nc1ccc(NCN[C]=O)cc1Cl + [CH]1CC2CCCCC2S1; 86.7
C-N: [NH]c1ccc(N)c(Cl)c1 + [CH2]NC(=O)C1CC2CCCCC2S1; 70.6

## NC(=O)C1CCC(c2ccc([N+](=O)[O-])cc2)C1

C-H: NC(=O)C1CCC(c2c[c]c([N+](=O)[O-])cc2)C1 + hydrogen atom, [H]; 115.2
N-H: [NH]C(=O)C1CCC(c2ccc([N+](=O)[O-])cc2)C1 + hydrogen atom, [H]; 113.5
C-H: NC(=O)C1CCC(c2[c]cc([N+](=O)[O-])cc2)C1 + hydrogen atom, [H]; 113.1
C-C: NC(=O)C1C[CH]CC1 + O=[N+]([O-])c1cc[c]cc1; 103.0
C-N: amino radical, [NH2] + O=[C]C1CCC(c2ccc([N+](=O)[O-])cc2)C1; 99.5
C-H: NC(=O)C1[CH]CC(c2ccc([N+](=O)[O-])cc2)C1 + hydrogen atom, [H]; 98.9
C-H: NC(=O)C1C[CH]C(c2ccc([N+](=O)[O-])cc2)C1 + hydrogen atom, [H]; 98.5
C-H: NC(=O)C1[CH]C(c2ccc([N+](=O)[O-])cc2)CC1 + hydrogen atom, [H]; 97.3
C-H: NC(=O)[C]1CCC(c2ccc([N+](=O)[O-])cc2)C1 + hydrogen atom, [H]; 91.6
C-C: N[C]=O + O=[N+]([O-])c1ccc(C2C[CH]CC2)cc1; 85.5
C-H: NC(=O)C1CC[C](c2ccc([N+](=O)[O-])cc2)C1 + hydrogen atom, [H]; 83.6
C-N: NC(=O)C1CCC(c2cc[c]cc2)C1 + O=[N+][O-]; 75.0

## CC(C)CN=CCN(C)C

C-H: [CH2]C(C)CN=CCN(C)C + hydrogen atom, [H]; 101.7
C-H: C[C](C)CN=CCN(C)C + hydrogen atom, [H]; 98.2
C-H: CC(C)CN=[C]CN(C)C + hydrogen atom, [H]; 97.9
C-H: [CH2]N(C)CC=NCC(C)C + hydrogen atom, [H]; 93.1
C-C: methyl radical, [CH3] + C[CH]CN=CCN(C)C; 89.7
C-H: CC(C)[CH]N=CCN(C)C + hydrogen atom, [H]; 88.9
C-C: [CH]=NCC(C)C + [CH2]N(C)C; 81.8
C-H: CC(C)CN=C[CH]N(C)C + hydrogen atom, [H]; 81.6
C-N: C[N]CC=NCC(C)C + methyl radical, [CH3]; 79.1
C-C: isopropyl radical, C[CH]C + [CH2]N=CCN(C)C; 77.4
C-N: [CH2]C(C)C + CN(C)CC=[N]; 75.9
C-N: [CH2]C=NCC(C)C + C[N]C; 68.3

## CCc1ncccc1[N+](=O)[O-]

C-H: CCc1ncc[c]c1[N+](=O)[O-] + hydrogen atom, [H]; 114.9
C-H: CCc1nc[c]cc1[N+](=O)[O-] + hydrogen atom, [H]; 114.2
C-H: CCc1n[c]ccc1[N+](=O)[O-] + hydrogen atom, [H]; 107.6
C-H: [CH2]Cc1ncccc1[N+](=O)[O-] + hydrogen atom, [H]; 102.2
C-C: ethyl radical, [CH2]C + O=[N+]([O-])c1[c]nccc1; 99.3
C-H: C[CH]c1ncccc1[N+](=O)[O-] + hydrogen atom, [H]; 88.2
C-C: methyl radical, [CH3] + [CH2]c1ncccc1[N+](=O)[O-]; 79.6
C-N: CCc1[c]cccn1 + O=[N+][O-]; 69.7

## NC1CC(NO)CO1

N-H: [NH]C1CC(NO)CO1 + hydrogen atom, [H]; 102.6
C-H: NC1[CH]C(NO)CO1 + hydrogen atom, [H]; 99.8
C-H: NC1C[C](NO)CO1 + hydrogen atom, [H]; 94.9
C-H: N[C]1CC(NO)CO1 + hydrogen atom, [H]; 93.7
C-H: NC1CC(NO)[CH]O1 + hydrogen atom, [H]; 92.8
C-N: amino radical, [NH2] + ONC1C[CH]OC1; 87.5
N-H: NC1CC([N]O)CO1 + hydrogen atom, [H]; 81.5
O-H: NC1CC(N[O])CO1 + hydrogen atom, [H]; 76.0
C-N: NC1C[CH]CO1 + [NH]O; 69.6
N-O: [NH]C1COC(N)C1 + hydroxyl radical, [OH]; 63.6

## C#Cc1ccc(C2CC2)cc1

C-C: [C]#C + [c]1ccc(C2CC2)cc1; 140.4
C-H: [C]#Cc1ccc(C2CC2)cc1 + hydrogen atom, [H]; 129.4
C-H: C#Cc1[c]cc(C2CC2)cc1 + hydrogen atom, [H]; 113.7
C-C: C#Cc1cc[c]cc1 + [CH]1CC1; 113.1
C-H: C#Cc1c[c]c(C2CC2)cc1 + hydrogen atom, [H]; 112.3
C-H: C#Cc1ccc(C2[CH]C2)cc1 + hydrogen atom, [H]; 108.2
C-H: C#Cc1ccc([C]2CC2)cc1 + hydrogen atom, [H]; 96.6